**Calculated reaction enthalpies from bond strengths (isolated molecules, 298.15 K, bond dissociation enthalpies in kcal/mol, from a machine-learned potential, ±0.5 kcal/mol)**

CSCC(CCN)N(C)C + Cl → CSC(Cl)C(CCN)N(C)C + [H][H]
Broken: C-H in CSCC(CCN)N(C)C 92.2, Cl-H in Cl 103.0
Formed: C-Cl in CSC(Cl)C(CCN)N(C)C 75.7, H-H in [H][H] 104.1
ΔH = 195.2 - 179.8 = 15.4 kcal/mol

CSCCC(CCl)c1ccccc1 + OO → CSCCO + OC(CCl)c1ccccc1
Broken: C-C in CSCCC(CCl)c1ccccc1 76.7, O-O in OO 50.1
Formed: C-O in CSCCO 95.0, C-O in OC(CCl)c1ccccc1 84.7
ΔH = 126.8 - 179.7 = -52.9 kcal/mol

CSCCC(CO)CCN + CCl → CCC(CO)CCN + CSCCl
Broken: C-C in CSCCC(CO)CCN 79.2, C-Cl in CCl 83.6
Formed: C-C in CCC(CO)CCN 87.9, C-Cl in CSCCl 76.0
ΔH = 162.8 - 163.9 = -1.1 kcal/mol

CSCCC(COC(C)=O)OC(C)=O + C → COC(C)=O + CSCCC(C)OC(C)=O
Broken: O-C in CSCCC(COC(C)=O)OC(C)=O 90.1, C-H in C 104.7
Formed: O-C in COC(C)=O 87.2, C-H in CSCCC(C)OC(C)=O 102.9
ΔH = 194.8 - 190.1 = 4.7 kcal/mol

CSCCC(Cl)CCN + ClCl → CSCCC(Cl)C(Cl)CN + Cl
Broken: C-H in CSCCC(Cl)CCN 98.6, Cl-Cl in ClCl 57.8
Formed: C-Cl in CSCCC(Cl)C(Cl)CN 84.6, H-Cl in Cl 103.0
ΔH = 156.4 - 187.6 = -31.2 kcal/mol